Computed conformers (gas phase, atoms numbered as in the SMILES, hydrogens last, ±0.4 kJ/mol)

COC(=O)C[C@@H](N)Oc1nnnn1C

conformer,shape,ΔE (kJ/mol)
1,C1-O2-C3-O4 2°; O2-C3-C5-C6 -159°; C3-C5-C6-N7 -61°; C5-C6-N7-H21 -175°; C5-C6-O8-C9 171°; hydrogen bond N7-H···O4 2.18 Å,0.00
2,C1-O2-C3-O4 -2°; O2-C3-C5-C6 158°; C3-C5-C6-N7 173°; C5-C6-N7-H21 -178°; C5-C6-O8-C9 167°,3.00
3,C1-O2-C3-O4 1°; O2-C3-C5-C6 -166°; C3-C5-C6-N7 -58°; C5-C6-N7-H21 -176°; C5-C6-O8-C9 78°; hydrogen bond N7-H···O4 2.16 Å,5.80
4,C1-O2-C3-O4 1°; O2-C3-C5-C6 -165°; C3-C5-C6-N7 -59°; C5-C6-N7-H21 59°; C5-C6-O8-C9 77°; hydrogen bond N7-H···O4 2.16 Å,5.83
5,C1-O2-C3-O4 -2°; O2-C3-C5-C6 154°; C3-C5-C6-N7 171°; C5-C6-N7-H21 61°; C5-C6-O8-C9 -69°; hydrogen bond N7-H···N10 2.29 Å,7.53

COC(=O)C[C@@](O)(C=O)/C(=N/O)n1nnnc1OC(F)(F)F

conformer,shape,ΔE (kJ/mol)
1,C1-O2-C3-O4 2°; O2-C3-C5-C6 35°; C3-C5-C6-O7 173°; C5-C6-O7-H28 109°; C5-C6-C8-O9 -103°; hydrogen bond O7-H···O9 1.95 Å,0.00
2,C1-O2-C3-O4 2°; O2-C3-C5-C6 153°; C3-C5-C6-O7 59°; C5-C6-O7-H28 -46°; C5-C6-C8-O9 83°; hydrogen bond O7-H···O4 1.89 Å; hydrogen bond O12-H···N14 1.81 Å,0.18
3,C1-O2-C3-O4 -1°; O2-C3-C5-C6 -152°; C3-C5-C6-O7 -58°; C5-C6-O7-H28 46°; C5-C6-C8-O9 1°; hydrogen bond O7-H···O4 1.89 Å,0.36
4,C1-O2-C3-O4 -2°; O2-C3-C5-C6 -30°; C3-C5-C6-O7 68°; C5-C6-O7-H28 -51°; C5-C6-C8-O9 49°,1.90
5,C1-O2-C3-O4 -1°; O2-C3-C5-C6 156°; C3-C5-C6-O7 -61°; C5-C6-O7-H28 -136°; C5-C6-C8-O9 61°; hydrogen bond O7-H···N11 2.04 Å,1.92

COC(=O)C[C@@](O)(C=O)/C(=N\O)n1nnnc1OC(F)(F)F

conformer,shape,ΔE (kJ/mol)
1,C1-O2-C3-O4 -2°; O2-C3-C5-C6 -165°; C3-C5-C6-O7 174°; C5-C6-O7-H28 112°; C5-C6-C8-O9 -102°; hydrogen bond O7-H···O9 1.99 Å,0.00
2,C1-O2-C3-O4 0°; O2-C3-C5-C6 -152°; C3-C5-C6-O7 60°; C5-C6-O7-H28 145°; C5-C6-C8-O9 -127°; hydrogen bond O7-H···O9 2.11 Å,4.20
3,C1-O2-C3-O4 -1°; O2-C3-C5-C6 149°; C3-C5-C6-O7 -67°; C5-C6-O7-H28 137°; C5-C6-C8-O9 -138°; hydrogen bond O7-H···O9 1.94 Å; hydrogen bond O12-H···O7 1.74 Å,9.70
4,C1-O2-C3-O4 0°; O2-C3-C5-C6 -174°; C3-C5-C6-O7 -57°; C5-C6-O7-H28 58°; C5-C6-C8-O9 40°; hydrogen bond O7-H···O4 1.95 Å,11.43
5,C1-O2-C3-O4 3°; O2-C3-C5-C6 72°; C3-C5-C6-O7 -176°; C5-C6-O7-H28 114°; C5-C6-C8-O9 -111°; hydrogen bond O7-H···O9 1.86 Å; hydrogen bond O12-H···O7 1.72 Å,14.29

COC(=O)C[C@@H](Oc1nccnn1)[C@@H](O)c1scc2ccccc12

conformer,shape,ΔE (kJ/mol)
1,C1-O2-C3-O4 1°; O2-C3-C5-C6 -164°; C3-C5-C6-O7 68°; C5-C6-O7-C8 -145°; C6-O7-C8-N9 -6°,0.00
2,C1-O2-C3-O4 0°; O2-C3-C5-C6 -162°; C3-C5-C6-O7 67°; C5-C6-O7-C8 -143°; C6-O7-C8-N9 3°,0.04
3,C1-O2-C3-O4 1°; O2-C3-C5-C6 -159°; C3-C5-C6-O7 66°; C5-C6-O7-C8 -148°; C6-O7-C8-N9 172°,5.15
4,C1-O2-C3-O4 1°; O2-C3-C5-C6 164°; C3-C5-C6-O7 165°; C5-C6-O7-C8 -145°; C6-O7-C8-N9 14°,6.90
5,C1-O2-C3-O4 1°; O2-C3-C5-C6 -159°; C3-C5-C6-O7 68°; C5-C6-O7-C8 -147°; C6-O7-C8-N9 -6°,7.74

COC(=O)C[C@@H](c1csnn1)[C@@H]1[C@@H](N)[C@H](OC)C[C@@H]2CC[C@]21C

conformer,shape,ΔE (kJ/mol)
1,C1-O2-C3-O4 0°; O2-C3-C5-C6 -167°; C3-C5-C6-C7 62°; C5-C6-C7-C8 -143°; C5-C6-C12-C13 47°; C6 on C12 equatorial; N14 on C13 equatorial; O16 on C15 equatorial; C20 on C19 equatorial; C21 on C22 equatorial; C23 on C22 axial,0.00
2,C1-O2-C3-O4 0°; O2-C3-C5-C6 -161°; C3-C5-C6-C7 68°; C5-C6-C7-C8 -143°; C5-C6-C12-C13 52°; C6 on C12 equatorial; N14 on C13 equatorial; O16 on C15 equatorial; C20 on C19 equatorial; C21 on C22 equatorial; C23 on C22 axial,2.57
3,C1-O2-C3-O4 1°; O2-C3-C5-C6 51°; C3-C5-C6-C7 56°; C5-C6-C7-C8 -99°; C5-C6-C12-C13 169°; C6 on C12 equatorial; N14 on C13 equatorial; O16 on C15 equatorial; C20 on C19 equatorial; C21 on C22 equatorial; C23 on C22 axial,3.65
4,C1-O2-C3-O4 1°; O2-C3-C5-C6 63°; C3-C5-C6-C7 64°; C5-C6-C7-C8 11°; C5-C6-C12-C13 49°; C6 on C12 equatorial; N14 on C13 equatorial; O16 on C15 equatorial; C20 on C19 equatorial; C21 on C22 equatorial; C23 on C22 axial,4.67
5,C1-O2-C3-O4 -7°; O2-C3-C5-C6 -70°; C3-C5-C6-C7 -46°; C5-C6-C7-C8 -95°; C5-C6-C12-C13 169°; C6 on C12 equatorial; N14 on C13 equatorial; O16 on C15 equatorial; C20 on C19 equatorial; C21 on C22 equatorial; C23 on C22 axial,9.95

COC(=O)C[C@@H](c1csnn1)[C@@H]1[C@H](N)[C@@H](OC)C[C@H]2CC[C@]21C

conformer,shape,ΔE (kJ/mol)
1,C1-O2-C3-O4 1°; O2-C3-C5-C6 57°; C3-C5-C6-C7 53°; C5-C6-C7-C8 32°; C5-C6-C12-C13 -169°,0.00
2,C1-O2-C3-O4 7°; O2-C3-C5-C6 104°; C3-C5-C6-C7 -58°; C5-C6-C7-C8 -116°; C5-C6-C12-C13 -171°,9.49
3,C1-O2-C3-O4 0°; O2-C3-C5-C6 -154°; C3-C5-C6-C7 60°; C5-C6-C7-C8 -132°; C5-C6-C12-C13 -87°,13.35
4,C1-O2-C3-O4 0°; O2-C3-C5-C6 148°; C3-C5-C6-C7 133°; C5-C6-C7-C8 42°; C5-C6-C12-C13 -166°,16.71
5,C1-O2-C3-O4 2°; O2-C3-C5-C6 28°; C3-C5-C6-C7 -84°; C5-C6-C7-C8 52°; C5-C6-C12-C13 -174°,17.26